Conformers, calculated (gas phase, atoms numbered as in the SMILES, hydrogens last, from a machine-learned potential, ±0.1 kcal/mol)

**CCc1nc(OC)c(NN)nc1C**

conformer	shape	relative energy (kcal/mol)
1	C1-C2-C3-N4 81°; N4-C5-O6-C7 0°; C5-C8-N9-N10 -165°; C8-N9-N10-H23 27°	0.00
2	C1-C2-C3-N4 -81°; N4-C5-O6-C7 1°; C5-C8-N9-N10 -165°; C8-N9-N10-H23 -84°	0.01
3	C1-C2-C3-N4 -10°; N4-C5-O6-C7 -1°; C5-C8-N9-N10 -165°; C8-N9-N10-H23 27°	0.66
4	C1-C2-C3-N4 7°; N4-C5-O6-C7 0°; C5-C8-N9-N10 -164°; C8-N9-N10-H23 -85°	0.66

**CCc1nc(O[C@H]2c3n[nH]nc3[C@H]2/C=N/O)ns1**

conformer	shape	relative energy (kcal/mol)
1	C1-C2-C3-N4 -62°; N4-C5-O6-C7 175°; C5-O6-C7-C8 -176°; C12-C13-C14-N15 -134°; C14-N15-O16-H28 -179°	0.00
2	C1-C2-C3-N4 64°; N4-C5-O6-C7 178°; C5-O6-C7-C8 -176°; C12-C13-C14-N15 -135°; C14-N15-O16-H28 180°	0.06
3	C1-C2-C3-N4 70°; N4-C5-O6-C7 1°; C5-O6-C7-C8 -173°; C12-C13-C14-N15 -133°; C14-N15-O16-H28 -178°	0.93
4	C1-C2-C3-N4 -64°; N4-C5-O6-C7 -5°; C5-O6-C7-C8 -173°; C12-C13-C14-N15 -136°; C14-N15-O16-H28 -179°	1.41
5	C1-C2-C3-N4 177°; N4-C5-O6-C7 -5°; C5-O6-C7-C8 -175°; C12-C13-C14-N15 -137°; C14-N15-O16-H28 -178°	1.51

**CCc1nc(O[C@H]2c3n[nH]nc3[C@H]2/C=N\O)ns1**

conformer	shape	relative energy (kcal/mol)
1	C1-C2-C3-N4 -56°; N4-C5-O6-C7 174°; C5-O6-C7-C8 -173°; C12-C13-C14-N15 -140°; C14-N15-O16-H28 179°	0.00
2	C1-C2-C3-N4 -63°; N4-C5-O6-C7 174°; C5-O6-C7-C8 -174°; C12-C13-C14-N15 -143°; C14-N15-O16-H28 178°	0.00
3	C1-C2-C3-N4 62°; N4-C5-O6-C7 177°; C5-O6-C7-C8 -175°; C12-C13-C14-N15 -139°; C14-N15-O16-H28 179°	0.03
4	C1-C2-C3-N4 64°; N4-C5-O6-C7 1°; C5-O6-C7-C8 -173°; C12-C13-C14-N15 -127°; C14-N15-O16-H28 178°	0.81
5	C1-C2-C3-N4 -64°; N4-C5-O6-C7 -6°; C5-O6-C7-C8 -170°; C12-C13-C14-N15 -139°; C14-N15-O16-H28 176°	1.31

**CCc1nc(O[C@H]2c3n[nH]nc3[C@@H]2/C=N\O)ns1**

conformer	shape	relative energy (kcal/mol)
1	C1-C2-C3-N4 -59°; N4-C5-O6-C7 180°; C5-O6-C7-C8 -172°; C12-C13-C14-N15 101°; C14-N15-O16-H28 179°	0.00
2	C1-C2-C3-N4 63°; N4-C5-O6-C7 -180°; C5-O6-C7-C8 82°; C12-C13-C14-N15 -164°; C14-N15-O16-H28 -179°	0.04
3	C1-C2-C3-N4 -64°; N4-C5-O6-C7 -177°; C5-O6-C7-C8 -170°; C12-C13-C14-N15 -46°; C14-N15-O16-H28 178°	0.28
4	C1-C2-C3-N4 60°; N4-C5-O6-C7 -5°; C5-O6-C7-C8 -173°; C12-C13-C14-N15 133°; C14-N15-O16-H28 -178°	0.55
5	C1-C2-C3-N4 -36°; N4-C5-O6-C7 3°; C5-O6-C7-C8 -171°; C12-C13-C14-N15 137°; C14-N15-O16-H28 -175°	0.89

**CCc1nc(S(C)(=O)=O)c(NC(=O)c2cscn2)nc1C(F)(F)F**

conformer	shape	relative energy (kcal/mol)
1	C1-C2-C3-N4 -79°; N4-C5-S6-C7 -31°; C5-C10-N11-C12 153°; C10-N11-C12-O13 -3°; N11-C12-C14-C15 180°; hydrogen bond N11-H···O9 2.02 Å	0.00
2	C1-C2-C3-N4 75°; N4-C5-S6-C7 -31°; C5-C10-N11-C12 154°; C10-N11-C12-O13 -2°; N11-C12-C14-C15 180°; hydrogen bond N11-H···O8 2.02 Å	0.02
3	C1-C2-C3-N4 21°; N4-C5-S6-C7 -74°; C5-C10-N11-C12 -49°; C10-N11-C12-O13 5°; N11-C12-C14-C15 -174°	0.15
4	C1-C2-C3-N4 -5°; N4-C5-S6-C7 -30°; C5-C10-N11-C12 150°; C10-N11-C12-O13 -1°; N11-C12-C14-C15 -180°; hydrogen bond N11-H···O9 2.03 Å	0.64
5	C1-C2-C3-N4 -75°; N4-C5-S6-C7 -89°; C5-C10-N11-C12 -150°; C10-N11-C12-O13 3°; N11-C12-C14-C15 178°; hydrogen bond N11-H···O8 1.98 Å	1.41

**CCc1nc(S(C)(=O)=O)ns1**

conformer	shape	relative energy (kcal/mol)
1	C1-C2-C3-N4 -62°; N4-C5-S6-C7 -179°	0.00
2	C1-C2-C3-N4 -64°; N4-C5-S6-C7 3°	1.28